Isomers, calculated (gas phase, 298.15 K)

C10H11N7O2 (±0.3 kcal/mol)

| isomer | ΔH relative to the lowest isomer listed (kcal/mol) |
| --- | --- |
| C[C@H](C(=O)c1ncnn1C)c1ncnc(/C=N/O)n1 | 0.4 |
| C[C@H](C(=O)c1ncnn1C)c1ncnc(/C=N\O)n1 | 0.0 |

C8H13NO (±0.2 kcal/mol)

| isomer | ΔH relative to the lowest isomer listed (kcal/mol) |
| --- | --- |
| C=CC(C=C)OC/C=C/N | 1.3 |
| C=CC(C=C)OC/C=C\N | 0.0 |

C4H6BrN3O3S2 (±0.6 kcal/mol)

| isomer | ΔH relative to the lowest isomer listed (kcal/mol) |
| --- | --- |
| Nc1nc(Br)sc1[C@H](O)S(N)(=O)=O | 0.0 |
| O=S(=O)(NCCO)c1nsnc1Br | 22.6 |

C6H7ClF3NO (±0.2 kcal/mol)

| isomer | ΔH relative to the lowest isomer listed (kcal/mol) |
| --- | --- |
| C=C[C@H](Cl)N/C=C\OC(F)(F)F | 0.0 |
| C=C[C@H](Cl)N/C=C/OC(F)(F)F | 2.5 |

C11H11NS (±0.2 kcal/mol)

| isomer | ΔH relative to the lowest isomer listed (kcal/mol) |
| --- | --- |
| N#C[C@H]1CCC=C[C@H]1c1cccs1 | 0.4 |
| N#C[C@H]1CCC=C[C@@H]1c1cccs1 | 0.0 |

C8H12FNO2 (±0.2 kcal/mol)

| isomer | ΔH relative to the lowest isomer listed (kcal/mol) |
| --- | --- |
| C=C(CO/C=C\CF)NC(C)=O | 1.0 |
| C=C(CO/C=C/CF)NC(C)=O | 0.0 |

C12H17NOSi (±0.2 kcal/mol)

| isomer | ΔH relative to the lowest isomer listed (kcal/mol) |
| --- | --- |
| C[Si](C)(C)/C=N\C(=O)Cc1ccccc1 | 0.0 |
| C[Si](C)(C)/C=N/C(=O)Cc1ccccc1 | 0.0 |

C6H11FO (±0.18 kcal/mol)

| isomer | ΔH relative to the lowest isomer listed (kcal/mol) |
| --- | --- |
| CO[C@H]1CCC[C@@H]1F | 0.0 |
| CO[C@H]1CCC[C@H]1F | 1.6 |